Computed conformers of CS[C@@H]1N[C@@H](OC(F)(F)F)[C@@H](O)[C@@H]1COc1n[nH]nc1CCO (gas phase, atoms numbered as in the SMILES, hydrogens last, from a machine-learned potential, ±0.4 kJ/mol)

| conformer | shape | relative energy (kJ/mol) |
| --- | --- | --- |
| 1 | C1-S2-C3-N4 -155°; N4-C5-O6-C7 -59°; C5-O6-C7-F8 84°; C5-C11-O12-H31 41°; C11-C13-C14-O15 173°; hydrogen bond O12-H···O6 2.11 Å | 0.0 |
| 2 | C1-S2-C3-N4 -68°; N4-C5-O6-C7 -95°; C5-O6-C7-F8 53°; C5-C11-O12-H31 176°; C11-C13-C14-O15 65°; hydrogen bond O12-H···O23 2.02 Å | 1.6 |
| 3 | C1-S2-C3-N4 -68°; N4-C5-O6-C7 -94°; C5-O6-C7-F8 53°; C5-C11-O12-H31 47°; C11-C13-C14-O15 77°; hydrogen bond O23-H···N19 2.17 Å | 5.8 |
| 4 | C1-S2-C3-N4 -167°; N4-C5-O6-C7 -92°; C5-O6-C7-F8 175°; C5-C11-O12-H31 -46°; C11-C13-C14-O15 57° | 14.1 |